# Conformers of CP(C)O/N=C/NCCCO[C@@]1(Cl)C[C@H]1S, calculated (gas phase, atoms numbered as in the SMILES, hydrogens last, ±0.4 kJ/mol)

conformer	shape	ΔE (kJ/mol)
1	C1-P2-O4-N5 51°; P2-O4-N5-C6 -176°; N5-C6-N7-C8 7°; C6-N7-C8-C9 65°; N7-C8-C9-C10 43°	0.00
2	C1-P2-O4-N5 82°; P2-O4-N5-C6 173°; N5-C6-N7-C8 -10°; C6-N7-C8-C9 -68°; N7-C8-C9-C10 -50°	5.96
3	C1-P2-O4-N5 -53°; P2-O4-N5-C6 171°; N5-C6-N7-C8 -12°; C6-N7-C8-C9 81°; N7-C8-C9-C10 -173°	9.77
4	C1-P2-O4-N5 51°; P2-O4-N5-C6 -178°; N5-C6-N7-C8 144°; C6-N7-C8-C9 -63°; N7-C8-C9-C10 -49°	12.07
5	C1-P2-O4-N5 85°; P2-O4-N5-C6 179°; N5-C6-N7-C8 13°; C6-N7-C8-C9 75°; N7-C8-C9-C10 81°; hydrogen bond N7-H···O11 2.21 Å	13.84